Molecules relaxed and distorted: calculated positions (Å); atoms in the order of the SMILES, hydrogens last

N/C=C\[C@H](C=O)c1ccc([N+](=O)[O-])cc1

Relaxed:
N1: at (0.321, -4.122, 0.256)
C2: at (1.318, -3.192, 0.075)
C3: at (1.140, -1.864, -0.040)
C4: at (-0.233, -1.235, -0.001)
C5: at (-0.903, -1.652, -1.297)
O6: at (-1.647, -2.602, -1.384)
C7: at (-0.208, 0.262, 0.132)
C8: at (0.586, 1.042, -0.713)
C9: at (0.581, 2.427, -0.617)
C10: at (-0.226, 3.020, 0.339)
N11: at (-0.231, 4.484, 0.454)
O12: at (0.475, 5.114, -0.318)
O13: at (-0.941, 4.981, 1.314)
C14: at (-1.027, 2.279, 1.193)
C15: at (-1.015, 0.896, 1.076)
H16: at (0.582, -5.079, 0.111)
H17: at (-0.595, -3.893, -0.098)
H18: at (2.324, -3.589, 0.092)
H19: at (2.005, -1.228, -0.142)
H20: at (-0.819, -1.671, 0.812)
H21: at (-0.621, -1.068, -2.190)
H22: at (1.220, 0.568, -1.449)
H23: at (1.188, 3.042, -1.262)
H24: at (-1.639, 2.782, 1.924)
H25: at (-1.634, 0.300, 1.733)

34.8 kJ/mol higher:
N1: at (0.321, -4.122, 0.256)
C2: at (1.318, -3.192, 0.075)
C3: at (1.053, -1.928, -0.030)
C4: at (-0.233, -1.235, -0.001)
C5: at (-0.903, -1.652, -1.297)
O6: at (-1.647, -2.602, -1.384)
C7: at (-0.208, 0.262, 0.132)
C8: at (0.586, 1.042, -0.713)
C9: at (0.581, 2.427, -0.617)
C10: at (-0.226, 3.020, 0.339)
N11: at (-0.231, 4.484, 0.454)
O12: at (0.475, 5.114, -0.318)
O13: at (-0.941, 4.981, 1.314)
C14: at (-1.027, 2.279, 1.193)
C15: at (-1.015, 0.896, 1.076)
H16: at (0.582, -5.079, 0.111)
H17: at (-0.595, -3.893, -0.098)
H18: at (2.324, -3.589, 0.092)
H19: at (2.005, -1.228, -0.142)
H20: at (-0.819, -1.671, 0.812)
H21: at (-0.621, -1.068, -2.190)
H22: at (1.220, 0.568, -1.449)
H23: at (1.188, 3.042, -1.262)
H24: at (-1.639, 2.782, 1.924)
H25: at (-1.634, 0.300, 1.733)

OC(Cl)Cl

9.4 kJ/mol higher:
O1: at (-0.415, -0.938, 0.610)
C2: at (0.340, 0.023, -0.058)
Cl3: at (0.215, 1.651, 0.631)
Cl4: at (-0.169, 0.110, -1.755)
H5: at (-1.340, -0.636, 0.598)
H6: at (1.337, -0.234, -0.069)

Relaxed:
O1: at (-0.390, -0.899, 0.624)
C2: at (0.324, 0.027, -0.067)
Cl3: at (0.194, 1.653, 0.655)
Cl4: at (-0.173, 0.123, -1.778)
H5: at (-1.320, -0.646, 0.615)
H6: at (1.367, -0.257, -0.048)

CC(=O)[C@H]1N[C@@H]1[C@@H]1CO1

98.9 kJ/mol higher:
C1: at (2.082, 1.462, -1.347)
C2: at (0.995, 1.564, -0.213)
O3: at (0.341, 2.540, 0.018)
C4: at (0.768, 0.232, 0.548)
N5: at (0.032, 0.471, 1.806)
C6: at (-0.739, -0.094, 0.602)
C7: at (-1.115, -1.583, 0.657)
C8: at (-1.946, -2.115, -0.364)
O9: at (-2.500, -1.773, 0.965)
H10: at (1.769, 0.633, -2.003)
H11: at (2.948, 1.282, -0.957)
H12: at (2.088, 2.348, -1.906)
H13: at (1.432, -0.501, 0.457)
H14: at (-0.226, 1.423, 1.873)
H15: at (-1.427, 0.596, 0.175)
H16: at (-0.391, -2.141, 1.264)
H17: at (-1.892, -3.185, -0.573)
H18: at (-2.280, -1.443, -1.171)

Relaxed:
C1: at (2.004, 1.481, -1.346)
C2: at (0.991, 1.557, -0.240)
O3: at (0.400, 2.578, 0.042)
C4: at (0.726, 0.299, 0.519)
N5: at (0.035, 0.422, 1.802)
C6: at (-0.713, -0.080, 0.661)
C7: at (-1.101, -1.509, 0.703)
C8: at (-1.932, -2.090, -0.349)
O9: at (-2.486, -1.765, 0.927)
H10: at (1.748, 0.672, -2.032)
H11: at (2.983, 1.249, -0.925)
H12: at (2.046, 2.426, -1.877)
H13: at (1.469, -0.484, 0.459)
H14: at (-0.184, 1.409, 1.922)
H15: at (-1.430, 0.589, 0.197)
H16: at (-0.429, -2.149, 1.263)
H17: at (-1.861, -3.148, -0.562)
H18: at (-2.267, -1.460, -1.163)